**Conformers, computed (isolated molecules, atoms numbered as in the SMILES, hydrogens last, ±0.1 kcal/mol)**

C#CC/C=C/C=C/C=C\COC:

{"conformer": "1", "shape": "C2-C3-C4-C5 1°; C4-C5-C6-C7 -180°; C6-C7-C8-C9 -179°; C8-C9-C10-O11 -120°; C9-C10-O11-C12 72°", "relative_energy_kcal_per_mol": 0.00}
{"conformer": "2", "shape": "C2-C3-C4-C5 -1°; C4-C5-C6-C7 179°; C6-C7-C8-C9 -180°; C8-C9-C10-O11 -134°; C9-C10-O11-C12 -177°", "relative_energy_kcal_per_mol": 0.38}
{"conformer": "3", "shape": "C2-C3-C4-C5 123°; C4-C5-C6-C7 -180°; C6-C7-C8-C9 180°; C8-C9-C10-O11 -120°; C9-C10-O11-C12 71°", "relative_energy_kcal_per_mol": 0.66}
{"conformer": "4", "shape": "C2-C3-C4-C5 -123°; C4-C5-C6-C7 -179°; C6-C7-C8-C9 -179°; C8-C9-C10-O11 -121°; C9-C10-O11-C12 71°", "relative_energy_kcal_per_mol": 0.67}
{"conformer": "5", "shape": "C2-C3-C4-C5 122°; C4-C5-C6-C7 -180°; C6-C7-C8-C9 -179°; C8-C9-C10-O11 -135°; C9-C10-O11-C12 -178°", "relative_energy_kcal_per_mol": 1.02}

C#CC/C=C/C=C\C=C/COC:

{"conformer": "1", "shape": "C2-C3-C4-C5 1°; C4-C5-C6-C7 -180°; C6-C7-C8-C9 179°; C8-C9-C10-O11 122°; C9-C10-O11-C12 -72°", "relative_energy_kcal_per_mol": 0.00}
{"conformer": "2", "shape": "C2-C3-C4-C5 -125°; C4-C5-C6-C7 179°; C6-C7-C8-C9 178°; C8-C9-C10-O11 138°; C9-C10-O11-C12 177°", "relative_energy_kcal_per_mol": 1.07}
{"conformer": "3", "shape": "C2-C3-C4-C5 5°; C4-C5-C6-C7 175°; C6-C7-C8-C9 -50°; C8-C9-C10-O11 -138°; C9-C10-O11-C12 -177°", "relative_energy_kcal_per_mol": 1.51}
{"conformer": "4", "shape": "C2-C3-C4-C5 3°; C4-C5-C6-C7 175°; C6-C7-C8-C9 -50°; C8-C9-C10-O11 -134°; C9-C10-O11-C12 72°", "relative_energy_kcal_per_mol": 1.58}
{"conformer": "5", "shape": "C2-C3-C4-C5 -123°; C4-C5-C6-C7 -179°; C6-C7-C8-C9 -180°; C8-C9-C10-O11 40°; C9-C10-O11-C12 66°", "relative_energy_kcal_per_mol": 1.69}

C#CC/C=C/C=C\C=C\COC:

{"conformer": "1", "shape": "C2-C3-C4-C5 1°; C4-C5-C6-C7 -180°; C6-C7-C8-C9 180°; C8-C9-C10-O11 -122°; C9-C10-O11-C12 70°", "relative_energy_kcal_per_mol": 0.00}
{"conformer": "2", "shape": "C2-C3-C4-C5 1°; C4-C5-C6-C7 -179°; C6-C7-C8-C9 -179°; C8-C9-C10-O11 -10°; C9-C10-O11-C12 -81°", "relative_energy_kcal_per_mol": 0.59}
{"conformer": "3", "shape": "C2-C3-C4-C5 123°; C4-C5-C6-C7 179°; C6-C7-C8-C9 -179°; C8-C9-C10-O11 0°; C9-C10-O11-C12 -180°", "relative_energy_kcal_per_mol": 0.72}
{"conformer": "4", "shape": "C2-C3-C4-C5 124°; C4-C5-C6-C7 179°; C6-C7-C8-C9 -180°; C8-C9-C10-O11 -121°; C9-C10-O11-C12 70°", "relative_energy_kcal_per_mol": 0.84}
{"conformer": "5", "shape": "C2-C3-C4-C5 -122°; C4-C5-C6-C7 -180°; C6-C7-C8-C9 179°; C8-C9-C10-O11 -126°; C9-C10-O11-C12 -177°", "relative_energy_kcal_per_mol": 1.18}

Cc1ccc(/C=C/[C@]2(OC(F)(F)F)CO[C@H](C(=O)O)C2)cc1:

{"conformer": "1", "shape": "C4-C5-C6-C7 -173°; C6-C7-C8-O9 -118°; C7-C8-O9-C10 45°; C8-O9-C10-F11 -77°; O15-C16-C17-O18 -179°; hydrogen bond O19-H···O15 1.92 Å", "relative_energy_kcal_per_mol": 0.00}
{"conformer": "2", "shape": "C4-C5-C6-C7 -11°; C6-C7-C8-O9 9°; C7-C8-O9-C10 89°; C8-O9-C10-F11 80°; O15-C16-C17-O18 -175°; hydrogen bond O19-H···O15 1.93 Å", "relative_energy_kcal_per_mol": 0.09}
{"conformer": "3", "shape": "C4-C5-C6-C7 7°; C6-C7-C8-O9 127°; C7-C8-O9-C10 -82°; C8-O9-C10-F11 160°; O15-C16-C17-O18 -178°; hydrogen bond O19-H···O15 1.93 Å", "relative_energy_kcal_per_mol": 1.02}
{"conformer": "4", "shape": "C4-C5-C6-C7 173°; C6-C7-C8-O9 -9°; C7-C8-O9-C10 -87°; C8-O9-C10-F11 -81°; O15-C16-C17-O18 -29°", "relative_energy_kcal_per_mol": 1.27}
{"conformer": "5", "shape": "C4-C5-C6-C7 -164°; C6-C7-C8-O9 5°; C7-C8-O9-C10 -171°; C8-O9-C10-F11 -54°; O15-C16-C17-O18 -165°; hydrogen bond O19-H···O15 1.96 Å", "relative_energy_kcal_per_mol": 1.36}

Cc1ccc(/C=C/[C@]2(OC(F)(F)F)CO[C@@H](C(=O)O)C2)cc1:

{"conformer": "1", "shape": "C4-C5-C6-C7 -169°; C6-C7-C8-O9 -118°; C7-C8-O9-C10 45°; C8-O9-C10-F11 165°; O15-C16-C17-O18 174°; hydrogen bond O19-H···O15 1.94 Å", "relative_energy_kcal_per_mol": 0.00}
{"conformer": "2", "shape": "C4-C5-C6-C7 14°; C6-C7-C8-O9 162°; C7-C8-O9-C10 -78°; C8-O9-C10-F11 39°; O15-C16-C17-O18 178°; hydrogen bond O19-H···O15 1.94 Å", "relative_energy_kcal_per_mol": 0.95}
{"conformer": "3", "shape": "C4-C5-C6-C7 -16°; C6-C7-C8-O9 11°; C7-C8-O9-C10 84°; C8-O9-C10-F11 84°; O15-C16-C17-O18 -178°; hydrogen bond O19-H···O15 1.92 Å", "relative_energy_kcal_per_mol": 0.99}
{"conformer": "4", "shape": "C4-C5-C6-C7 16°; C6-C7-C8-O9 139°; C7-C8-O9-C10 -55°; C8-O9-C10-F11 -45°; O15-C16-C17-O18 24°", "relative_energy_kcal_per_mol": 1.72}
{"conformer": "5", "shape": "C4-C5-C6-C7 -14°; C6-C7-C8-O9 -119°; C7-C8-O9-C10 45°; C8-O9-C10-F11 -77°; O15-C16-C17-O18 169°", "relative_energy_kcal_per_mol": 1.83}

Cc1ccc(/C=C\[C@]2(OC(F)(F)F)CO[C@H](C(=O)O)C2)cc1:

{"conformer": "1", "shape": "C4-C5-C6-C7 49°; C6-C7-C8-O9 -80°; C7-C8-O9-C10 -74°; C8-O9-C10-F11 159°; O15-C16-C17-O18 -180°; hydrogen bond O19-H···O15 1.92 Å", "relative_energy_kcal_per_mol": 0.00}
{"conformer": "2", "shape": "C4-C5-C6-C7 -131°; C6-C7-C8-O9 -90°; C7-C8-O9-C10 -38°; C8-O9-C10-F11 -42°; O15-C16-C17-O18 179°; hydrogen bond O19-H···O15 1.92 Å", "relative_energy_kcal_per_mol": 0.03}
{"conformer": "3", "shape": "C4-C5-C6-C7 -109°; C6-C7-C8-O9 -134°; C7-C8-O9-C10 81°; C8-O9-C10-F11 -40°; O15-C16-C17-O18 -179°; hydrogen bond O19-H···O15 1.92 Å", "relative_energy_kcal_per_mol": 0.49}
{"conformer": "4", "shape": "C4-C5-C6-C7 -130°; C6-C7-C8-O9 19°; C7-C8-O9-C10 79°; C8-O9-C10-F11 -157°; O15-C16-C17-O18 -178°; hydrogen bond O19-H···O15 1.92 Å", "relative_energy_kcal_per_mol": 0.80}
{"conformer": "5", "shape": "C4-C5-C6-C7 -132°; C6-C7-C8-O9 -89°; C7-C8-O9-C10 -167°; C8-O9-C10-F11 -54°; O15-C16-C17-O18 -165°; hydrogen bond O19-H···O15 1.96 Å", "relative_energy_kcal_per_mol": 1.66}